Electron affinities of radicals, computed (gas phase, 298.15 K, from a machine-learned potential, ±0.02 eV)

radical: anion, electron affinity (eV)
CN(C)C1=C[N]C(C(F)(F)F)=N1: CN(C)c1c[n-]c(C(F)(F)F)n1, 2.504